# Geometry (calculated, gas phase, Å, at the energy minimum)

## C(#Cc1ncc2c(n1)CCCS2)c1cnnnc1, C12H9N5S

27
C(#Cc1ncc2c(n1)CCCS2)c1cnnnc1
C 0.8938 2.2850 1.5410
C 0.4377 1.2231 1.1862
C -0.0976 -0.0392 0.7645
N -0.5915 -0.8352 1.7216
C -1.0747 -1.9973 1.3045
C -1.0787 -2.3867 -0.0374
C -0.5440 -1.4743 -0.9547
N -0.0549 -0.3018 -0.5419
C -0.4732 -1.7377 -2.4309
C -1.4866 -2.7624 -2.9183
C -1.3304 -4.0826 -2.1837
S -1.7709 -3.9448 -0.4352
C 1.4312 3.5341 1.9474
C 1.4724 3.9447 3.2751
N 1.9811 5.1205 3.6390
N 2.4698 5.9422 2.7235
N 2.4651 5.6210 1.4392
C 1.9627 4.4517 1.0480
H -1.4763 -2.6570 2.0648
H -0.5989 -0.7835 -2.9395
H 0.5384 -2.0823 -2.6638
H -1.3416 -2.9305 -3.9859
H -2.5018 -2.3874 -2.7798
H -0.3093 -4.4541 -2.2671
H -2.0039 -4.8421 -2.5761
H 1.0913 3.3238 4.0736
H 1.9908 4.2531 -0.0141

Rotational constants (GHz): 1.517, 0.123, 0.115

## COc1ccc(CCO)c(CCC[C@]23CCSC[C@H]2OCN3)n1, C17H26N2O3S

49
COc1ccc(CCO)c(CCC[C@]23CCSC[C@H]2OCN3)n1
C -2.5430 3.3553 -1.4901
O -2.9886 2.0940 -1.9794
C -2.0373 1.1624 -2.1703
C -2.4688 -0.1028 -2.5868
C -1.4993 -1.0563 -2.7927
C -0.1410 -0.7744 -2.5715
C 0.8725 -1.8548 -2.8568
C 0.8190 -3.0716 -1.9312
O 1.4545 -2.8422 -0.6915
C 0.1717 0.5177 -2.1470
C 1.5637 0.9443 -1.7750
C 1.9438 0.4923 -0.3562
C 1.1746 1.2087 0.7734
C 0.2355 0.3623 1.6409
C -0.2549 1.1929 2.8319
C 0.8145 1.5953 3.8403
S 1.8979 0.2101 4.3234
C 0.9547 -1.1529 3.6144
C 0.8651 -0.9960 2.1072
O 0.0184 -2.0165 1.5560
C -1.2467 -1.3764 1.3402
N -0.9605 -0.0502 0.8805
N -0.7739 1.4679 -1.9613
H -1.8384 3.8131 -2.1807
H -2.0627 3.2408 -0.5202
H -3.4392 3.9595 -1.4027
H -3.5190 -0.2925 -2.7465
H -1.7854 -2.0431 -3.1367
H 1.8876 -1.4639 -2.8234
H 0.7046 -2.2104 -3.8777
H 1.3521 -3.8911 -2.4151
H -0.2167 -3.3948 -1.7892
H 0.8073 -2.6463 0.0011
H 2.2880 0.5346 -2.4786
H 1.6106 2.0304 -1.8463
H 3.0113 0.6728 -0.2236
H 1.8171 -0.5886 -0.3046
H 0.5728 2.0206 0.3556
H 1.9006 1.6705 1.4427
H -0.7236 2.0949 2.4349
H -1.0459 0.6392 3.3401
H 1.4643 2.3676 3.4332
H 0.3416 1.9974 4.7344
H -0.0317 -1.2259 4.0707
H 1.5039 -2.0593 3.8612
H 1.8584 -1.1366 1.6840
H -1.8063 -1.9516 0.6069
H -1.7938 -1.3469 2.2861
H -0.7292 -0.0996 -0.1040

Rotational constants (GHz): 0.354, 0.190, 0.152

## O[C@H]1N[C@@H]1c1ccc(Cl)cc1, C8H8ClNO

19
O[C@H]1N[C@@H]1c1ccc(Cl)cc1
O 1.7816 0.7059 -3.0054
C 0.6723 0.3750 -2.2380
N 0.2471 -1.0139 -2.1689
C 0.9417 -0.3942 -1.0121
C 0.1573 -0.2058 0.2327
C 0.8051 0.1721 1.4078
C 0.0893 0.3904 2.5783
C -1.2889 0.2249 2.5661
Cl -2.1909 0.4944 4.0203
C -1.9544 -0.1575 1.4095
C -1.2260 -0.3731 0.2458
H 1.4833 0.9134 -3.8935
H -0.1355 1.0968 -2.2505
H 0.9143 -1.5797 -2.6811
H 1.9853 -0.6515 -0.8785
H 1.8799 0.2982 1.4119
H 0.5888 0.6830 3.4897
H -3.0262 -0.2884 1.4254
H -1.7239 -0.6899 -0.6597

Rotational constants (GHz): 3.538, 0.396, 0.373